Calculated proton affinities (gas phase, 298.15 K, machine-learned potential, ±0.5 kcal/mol)

**N#CCC#CCC(=O)O**

ion formed: atom | proton affinity (kcal/mol)
N#CCC#CCC(O)=[OH+]: O | 191.4
[NH+]#CCC#CCC(=O)O: N | 189.9
N#CCC#CCC(=O)[OH2+]: O | 174.9

**N#CCC#CCC(F)(F)F**

[NH+]#CCC#CCC(F)(F)F: N | 184.7

**N#CCC#CCCN**

N#CCC#CCC[NH3+]: N | 221.0
[NH+]#CCC#CCCN: N | 190.5

**N#CCC#CCCO**

N#CCC#CCC[OH2+]: O | 192.7
[NH+]#CCC#CCCO: N | 188.0

**N#CCC#CCCl**

[NH+]#CCC#CCCl: N | 184.1

**N#CCC#CCS**

[NH+]#CCC#CCS: N | 186.1
N#CCC#CC[SH2+]: S | 183.4

**N#CCC#CC[N+](=O)[O-]**

[NH+]#CCC#CC[N+](=O)[O-]: N | 184.5

**NC(=O)CC#CCBr**

NC(=[OH+])CC#CCBr: O | 208.6